**Computed geometry (gas phase, Å, at the energy minimum)**

46
C16H26N2OS
H -0.432 0.821 -4.925
H 3.428 0.294 -1.571
H -2.925 -2.039 0.610
C -1.290 -0.674 0.878
H 4.146 -1.186 -2.185
C 3.471 -0.416 1.123
H -1.766 -0.177 -2.761
C -0.157 2.304 0.469
C 2.187 -1.438 -1.322
N 0.312 2.337 -2.185
H -0.674 -0.304 1.703
H 0.888 2.353 0.166
H 1.201 0.170 -0.327
H -2.877 -0.384 3.174
H -4.695 0.927 2.113
H -0.557 3.320 0.444
O 0.412 2.104 -3.568
S -0.251 -1.721 -0.183
H 2.303 -2.521 -1.203
H 1.649 -1.268 -2.256
C -2.394 -1.569 1.445
H 1.509 -0.700 1.993
C 3.560 -0.772 -1.363
C -1.890 0.516 0.113
N -0.878 1.412 -0.416
C -0.417 1.107 -3.888
H 2.221 -2.165 1.337
C 4.302 -0.941 -0.042
H -3.321 2.090 0.374
H 5.264 -0.429 -0.081
C -1.075 0.642 -2.805
C -3.996 0.360 1.498
H 3.336 0.664 1.012
H 4.512 -2.003 0.119
H -1.937 -2.374 2.019
H -4.168 -1.456 2.659
H -2.389 1.740 1.821
H -0.211 1.927 1.488
C -0.573 1.461 -1.741
H -2.431 0.104 -0.741
H 3.993 -0.576 2.068
H -4.567 -0.046 0.658
C 2.102 -1.092 1.164
C 1.367 -0.894 -0.156
C -3.389 -0.787 2.294
C -2.902 1.280 0.972

Structure: CN(c1ccon1)[C@@H]1CCCC[C@H]1SC1CCCCC1